A relaxed molecule: computed positions (bohr); atoms in the order of the SMILES, hydrogens last

CCN(C)/C=C\SC

Bonds of each atom but hydrogen, with their lengths:
C1: C2 2.878, H9 2.059, H10 2.058, H11 2.059
C2: C1 2.878, N3 2.745, H12 2.056, H13 2.061
N3: C2 2.745, C4 2.740, C5 2.597
C4: N3 2.740, H14 2.059, H15 2.055, H16 2.069
C5: N3 2.597, C6 2.554, H17 2.048
C6: C5 2.554, S7 3.314, H18 2.045
S7: C6 3.314, C8 3.407
C8: S7 3.407, H19 2.055, H20 2.055, H21 2.059

Angles: C1–C2–N3 114°, C2–N3–C4 115°, C2–N3–C5 121°, C4–N3–C5 116°, N3–C5–C6 133°, C5–C6–S7 130°, C6–S7–C8 99°

C5=C6 Z: N3 and S7 on the same side

21
CCN(C)/C=C\SC
C 2.951 0.855 1.835
C 1.074 -1.219 2.511
N -1.554 -0.470 2.255
C -2.489 1.136 4.268
C -2.631 -0.109 -0.080
C -1.940 -0.804 -2.438
S 0.701 -2.523 -3.464
C 1.570 -0.608 -6.144
H 4.879 0.165 2.054
H 2.694 1.433 -0.123
H 2.717 2.502 3.048
H 1.403 -2.864 1.323
H 1.339 -1.807 4.469
H -2.075 0.254 6.082
H -4.528 1.334 4.101
H -1.647 3.026 4.254
H -4.449 0.827 0.040
H -3.297 -0.386 -3.910
H 2.187 1.256 -5.539
H 3.112 -1.569 -7.104
H -0.022 -0.431 -7.437